Bond lengths and angles (computed, isolated molecules, atoms numbered as in the SMILES, hydrogens last):

C[C@@H](C[C@@H](N)CN)/C(=N/O)c1ccc(C(N)=O)nc1

bond     length (Å)
C1-C2    1.523
C2-C3    1.544
C3-C4    1.523
C4-N5    1.464
C4-C6    1.522
C6-N7    1.461
C2-C8    1.511
C8=N9    1.279
N9-O10   1.404
C8-C11   1.482
C11:C12  1.390
C12:C13  1.387
C13:C14  1.388
C14-C15  1.505
C15-N16  1.348
C15=O17  1.218
C14:N18  1.339
N18:C19  1.331
C19:C11  1.396

angle       value (degrees)
C1-C2-C3    110.6
C1-C2-C8    112.3
C3-C2-C8    110.2
C2-C3-C4    116.3
C3-C4-N5    109.2
C3-C4-C6    110.7
N5-C4-C6    108.3
C4-C6-N7    110.0
C2-C8-N9    117.9
C2-C8-C11   118.5
N9-C8-C11   123.5
C8-N9-O10   111.9
C8-C11-C12  121.2
C8-C11-C19  120.5

C[C@@H](C[C@H](N)CN)/C(=N/O)c1ccc(C(N)=O)nc1

bond     length (Å)
C1-C2    1.521
C2-C3    1.535
C3-C4    1.524
C4-N5    1.461
C4-C6    1.532
C6-N7    1.455
C2-C8    1.509
C8=N9    1.280
N9-O10   1.405
C8-C11   1.484
C11:C12  1.395
C12:C13  1.385
C13:C14  1.390
C14-C15  1.505
C15-N16  1.348
C15=O17  1.218
C14:N18  1.336
N18:C19  1.333
C19:C11  1.396

angle       value (degrees)
C1-C2-C3    111.9
C1-C2-C8    112.9
C3-C2-C8    109.4
C2-C3-C4    114.0
C3-C4-N5    108.8
C3-C4-C6    109.8
N5-C4-C6    114.3
C4-C6-N7    116.4
C2-C8-N9    117.6
C2-C8-C11   117.8
N9-C8-C11   124.6
C8-N9-O10   112.6
C8-C11-C12  122.3
C8-C11-C19  120.0

C[C@@H](C[C@H](N)CN)/C(=N\O)c1ccc(C(N)=O)nc1

bond     length (Å)
C1-C2    1.532
C2-C3    1.528
C3-C4    1.523
C4-N5    1.465
C4-C6    1.531
C6-N7    1.455
C2-C8    1.512
C8=N9    1.285
N9-O10   1.400
C8-C11   1.481
C11:C12  1.393
C12:C13  1.387
C13:C14  1.387
C14-C15  1.504
C15-N16  1.348
C15=O17  1.219
C14:N18  1.338
N18:C19  1.329
C19:C11  1.400

angle       value (degrees)
C1-C2-C3    111.8
C1-C2-C8    111.1
C3-C2-C8    113.6
C2-C3-C4    114.6
C3-C4-N5    108.0
C3-C4-C6    113.4
N5-C4-C6    107.9
C4-C6-N7    115.9
C2-C8-N9    123.7
C2-C8-C11   122.9
N9-C8-C11   113.5
C8-N9-O10   112.3
C8-C11-C12  123.0
C8-C11-C19  119.5

C[C@@H](c1ccccc1)c1ncc([C@@H](C)C[C@@H](N)NN)cc1C#N

bond     length (Å)
C1-C2    1.526
C2-C3    1.518
C3:C4    1.396
C4:C5    1.389
C5:C6    1.392
C6:C7    1.389
C7:C8    1.392
C2-C9    1.512
C9:N10   1.332
N10:C11  1.335
C11:C12  1.393
C12-C13  1.507
C13-C14  1.527
C13-C15  1.533
C15-C16  1.520
C16-N17  1.465
C16-N18  1.449
N18-N19  1.432
C12:C20  1.390
C20:C21  1.392
C21-C22  1.433
C22#N23  1.159
C8:C3    1.393
C21:C9   1.405

angle       value (degrees)
C1-C2-C3    112.2
C1-C2-C9    112.0
C3-C2-C9    109.0
C2-C3-C4    120.5
C2-C3-C8    120.5
C4-C3-C8    119.0
C3-C4-C5    120.5
C4-C5-C6    120.2
C5-C6-C7    119.6
C6-C7-C8    120.1
C7-C8-C3    120.6
C2-C9-N10   118.1
C2-C9-C21   121.1
N10-C9-C21  120.8